**Reaction thermochemistry (calculated, gas phase, 298.15 K, ±0.6 kcal/mol)**

reaction: type; heat of reaction (kcal/mol)
S=C=NCc1ccco1 + C ⇌ CN=C=S + Cc1ccco1: exchange of groups with methane; 1.3
C#CCNCN + ClCl ⇌ C#CC(Cl)NCN + Cl: chlorination of a saturated carbon; -31.0
C#Cc1cccc(OCCc2ccccc2)c1 + ClCl ⇌ C#Cc1cc(OCCc2ccccc2)ccc1Cl + Cl: chlorination of the aromatic ring; -27.9
CN(C)N1CC(N)CC1=O + ClCl ⇌ CN(C)N1CC(N)C(Cl)C1=O + Cl: chlorination of a saturated carbon; -28.5
COc1ccc(CC(NC(C)=O)(OC)OC)cc1 + ClCl ⇌ COc1ccc(CC(NC(C)=O)(OC)OCCl)cc1 + Cl: chlorination of a saturated carbon; -32.2
COC(=N)CCN + C ⇌ CCCN + COC=N: exchange of groups with methane; 8.7